# Pair of linked rings of single atoms of S and Zn, Zn12S12, computed

Start (Å):
S 4.78 -0.06 0.02
Zn 3.85 2.31 0.03
S 2.22 3.91 -0.03
Zn 0.10 4.55 0.01
S -2.42 4.12 -0.04
Zn -4.12 2.16 -0.03
S -4.46 0.00 0.07
Zn -3.82 -2.27 0.07
S -2.27 -4.20 -0.10
Zn 0.03 -4.49 0.08
S 2.19 -3.90 -0.04
Zn 3.94 -2.27 -0.11
S 9.49 0.09 0.15
Zn 8.69 -0.06 2.27
S 6.90 -0.17 3.85
Zn 4.74 0.05 4.50
S 2.38 0.06 4.07
Zn 0.69 -0.00 2.17
S 0.34 -0.05 -0.06
Zn 0.88 0.03 -2.28
S 2.24 0.01 -4.07
Zn 4.91 0.01 -4.58
S 7.00 -0.01 -3.88
Zn 8.78 0.01 -2.20

Relaxed: Zn12S12
Energy released: 2220 kJ/mol, ±2%

---

# Pair of linked rings of single atoms of S, S24

Start (Å):
S 3.97 -0.01 -0.03
S 3.19 1.83 -0.01
S 1.79 3.19 -0.07
S 0.06 3.83 -0.12
S -1.90 3.24 0.02
S -3.30 1.83 0.03
S -3.74 0.00 0.09
S -3.20 -1.78 0.05
S -1.93 -3.24 -0.05
S -0.06 -3.78 0.04
S 1.74 -3.11 -0.09
S 3.19 -1.89 0.01
S 7.73 0.05 0.05
S 7.10 -0.01 1.97
S 5.68 -0.04 3.23
S 3.82 -0.02 3.83
S 1.98 -0.07 3.36
S 0.70 0.02 1.79
S 0.18 -0.01 -0.01
S 0.58 -0.03 -1.81
S 1.96 -0.12 -3.36
S 3.81 0.01 -3.66
S 5.68 0.02 -3.15
S 7.16 0.00 -1.96

Relaxed: 3 S5 and 3 S3
Energy released: 2111 kJ/mol, ±2%

Heated to 2200 K, 1.5 ps at each temperature: S5, 5 S3 and 2 S2